One bond to hydrogen stretched or pressed, calculated positions (Å) and forces (eV/Å, ±0.009). Atoms in the order of the SMILES, hydrogens last

molecule	bond	relaxed length (Å)	length (Å)	force on H, away from its neighbour (eV/Å)	energy above the relaxed shape (eV)
COCCN(C)/C=C\NC(C)=O	C11–H28	1.09	1.41	-4.56	1.00
C=C[C@@H](CC(C)=O)N/C=C\[C@@H]1CO1	C1–H14	1.08	1.40	-4.79	1.05
CC(C)(C)[C@@H]1CCCO1	C4–H17	1.08	1.20	-2.60	0.16
FCC[C@@H]([SiH3])Cl	C4–H11	1.09	1.20	-2.64	0.16

## COCCN(C)/C=C\NC(C)=O

atom	x (Å)	y (Å)	z (Å)	Fx (eV/Å)	Fy (eV/Å)	Fz (eV/Å)
C1	-2.09	0.73	1.03	-0.05	-0.01	0.01
O2	-1.25	-0.40	1.18	-0.01	0.03	0.01
C3	-0.18	-0.18	2.09	0.00	-0.02	0.02
C4	1.14	-0.10	1.35	-0.01	0.01	0.02
N5	1.18	1.04	0.44	0.02	-0.01	-0.01
C6	1.70	2.23	1.07	0.02	-0.01	-0.03
C7	1.75	0.79	-0.83	-0.01	0.00	0.01
C8	1.21	-0.06	-1.72	-0.02	-0.02	-0.03
N9	0.03	-0.76	-1.49	0.03	0.01	-0.03
C10	-0.49	-1.63	-2.41	0.08	0.23	0.45
C11	-1.79	-2.28	-2.00	-0.87	0.64	3.51
O12	0.05	-1.86	-3.48	-0.12	-0.10	-0.04
H13	-2.58	0.98	1.97	0.01	-0.01	-0.01
H14	-1.53	1.59	0.67	0.02	0.01	-0.01
H15	-2.85	0.47	0.29	0.02	0.00	0.01
H16	-0.36	0.74	2.66	0.00	0.00	0.00
H17	-0.16	-1.01	2.80	0.01	0.01	-0.01
H18	1.27	-1.02	0.78	0.00	-0.01	-0.01
H19	1.96	-0.06	2.07	0.01	0.00	0.00
H20	1.58	3.08	0.40	0.00	0.00	0.01
H21	1.14	2.44	1.98	-0.01	0.01	0.01
H22	2.76	2.14	1.33	-0.02	0.00	0.00
H23	2.65	1.32	-1.09	0.01	0.01	0.00
H24	1.67	-0.26	-2.68	0.01	0.01	0.00
H25	-0.46	-0.62	-0.62	-0.01	-0.03	-0.04
H26	-1.71	-3.35	-2.16	-0.06	0.00	0.26
H27	-2.58	-1.90	-2.65	-0.11	0.08	0.23
H28	-2.12	-2.02	-0.65	1.06	-0.85	-4.35

## C=C[C@@H](CC(C)=O)N/C=C\[C@@H]1CO1

atom	x (Å)	y (Å)	z (Å)	Fx (eV/Å)	Fy (eV/Å)	Fz (eV/Å)
C1	0.50	2.23	2.85	3.44	0.56	-2.04
C2	-0.58	1.75	2.24	0.41	0.06	-0.26
C3	-0.70	1.38	0.79	0.02	0.00	-0.09
C4	0.58	1.57	-0.02	-0.03	-0.03	-0.04
C5	0.32	1.37	-1.50	-0.02	-0.02	0.02
C6	1.45	0.79	-2.31	-0.01	0.03	-0.03
O7	-0.74	1.66	-2.00	-0.01	0.00	-0.02
N8	-1.22	0.02	0.67	0.00	-0.01	0.04
C9	-0.46	-1.00	1.22	-0.02	0.01	-0.02
C10	-0.36	-2.26	0.76	0.00	-0.01	0.03
C11	-1.01	-2.73	-0.49	0.01	0.00	-0.03
C12	-0.23	-3.03	-1.69	-0.03	-0.01	0.02
O13	-0.99	-1.82	-1.61	0.00	0.00	0.00
H14	1.71	2.44	2.17	-4.11	-0.70	2.36
H15	0.48	2.48	3.90	0.29	0.08	-0.03
H16	-1.49	1.59	2.81	0.03	0.02	0.08
H17	-1.46	2.02	0.35	0.00	0.00	0.00
H18	0.97	2.58	0.10	0.00	-0.01	-0.01
H19	1.35	0.88	0.33	0.00	0.01	-0.01
H20	2.39	1.28	-2.07	0.00	0.00	0.00
H21	1.23	0.87	-3.37	0.01	-0.01	0.03
H22	1.55	-0.26	-2.04	0.00	-0.01	0.01
H23	-1.54	-0.18	-0.27	0.00	0.00	-0.01
H24	0.05	-0.73	2.13	0.01	0.00	0.00
H25	0.18	-2.98	1.34	0.00	0.00	0.00
H26	-1.96	-3.24	-0.40	0.00	0.01	0.00
H27	-0.60	-3.74	-2.41	0.01	0.01	0.00
H28	0.85	-2.89	-1.65	0.01	0.00	0.00

## CC(C)(C)[C@@H]1CCCO1

atom	x (Å)	y (Å)	z (Å)	Fx (eV/Å)	Fy (eV/Å)	Fz (eV/Å)
C1	-1.84	1.18	-0.52	0.01	0.04	0.01
C2	-0.52	0.94	0.21	-0.06	-0.11	-0.03
C3	0.20	2.27	0.39	-0.01	0.01	0.04
C4	-0.78	0.31	1.58	-1.17	-1.95	-0.20
C5	0.35	0.02	-0.65	0.00	-0.02	0.00
C6	-0.17	-1.41	-0.87	0.01	0.00	-0.01
C7	0.87	-2.30	-0.19	0.01	-0.03	-0.05
C8	2.11	-1.43	-0.28	0.02	0.00	0.02
O9	1.63	-0.12	-0.03	0.00	0.01	0.01
H10	-2.46	1.87	0.06	0.00	0.00	0.00
H11	-1.67	1.62	-1.50	0.00	0.00	-0.01
H12	-2.41	0.26	-0.65	-0.01	-0.03	0.00
H13	-0.42	2.96	0.97	0.01	0.00	0.00
H14	0.41	2.73	-0.57	-0.01	-0.01	0.00
H15	1.14	2.13	0.92	0.01	0.00	0.00
H16	-1.38	1.00	2.19	-0.06	-0.09	-0.01
H17	-1.39	-0.72	1.50	1.31	2.24	0.22
H18	0.15	0.12	2.10	-0.03	-0.10	0.00
H19	0.49	0.52	-1.62	0.00	0.00	0.00
H20	-0.22	-1.64	-1.94	0.01	0.00	-0.01
H21	-1.17	-1.56	-0.47	0.00	0.00	0.00
H22	0.99	-3.27	-0.66	-0.01	0.03	0.02
H23	0.62	-2.45	0.86	-0.01	0.00	0.02
H24	2.88	-1.65	0.45	-0.02	0.00	-0.02
H25	2.55	-1.49	-1.29	0.00	0.00	0.00

## FCC[C@@H]([SiH3])Cl

atom	x (Å)	y (Å)	z (Å)	Fx (eV/Å)	Fy (eV/Å)	Fz (eV/Å)
F1	-1.82	1.06	1.59	-0.01	0.01	0.01
C2	-0.59	0.50	1.90	0.00	0.00	0.02
C3	0.27	0.45	0.66	-0.08	0.01	-0.04
C4	-0.32	-0.43	-0.44	-2.34	0.57	-0.39
Si5	0.67	-0.38	-2.04	-0.08	0.01	-0.02
Cl6	-0.36	-2.15	0.09	-0.02	0.04	0.00
H7	-0.78	-0.50	2.30	0.00	0.00	0.00
H8	-0.13	1.12	2.67	0.00	0.01	0.01
H9	1.26	0.08	0.94	-0.01	-0.02	-0.01
H10	0.38	1.46	0.28	-0.01	-0.01	0.00
H11	-1.46	-0.12	-0.63	2.53	-0.62	0.41
H12	0.68	1.01	-2.55	0.00	0.00	0.01
H13	2.04	-0.82	-1.76	0.01	0.00	0.01
H14	0.04	-1.27	-3.04	0.00	0.00	0.00